# Calculated reaction enthalpies from bond strengths (gas phase, 298.15 K, bond dissociation enthalpies in kJ/mol, ±2 kJ/mol)

C=COCC=CCC#N + C → C=COCC=CC + CC#N: ΔH 4.7 kJ/mol
  broken: C-C in C=COCC=CCC#N 397.6, C-H in C 438.0
  formed: C-C in C=COCC=CC 427.8, C-H in CC#N 403.1